**Computed reaction thermochemistry (isolated molecules, 298.15 K, ±0.6 kcal/mol)**

{"reaction": "CC(=O)OCC(N)(O)S -> CC(=O)OC=C(N)S + water, O", "type": "loss of water", "delta_h_kcal_per_mol": 11.8, "gibbs_energy_of_reaction_kcal_per_mol": -0.3, "log10_k": 0.2}
{"reaction": "CC(C)CC(C)Cl + methane, C -> ethane, CC + CCCC(C)Cl", "type": "exchange of groups with methane", "delta_h_kcal_per_mol": 4.2, "gibbs_energy_of_reaction_kcal_per_mol": 2.9, "log10_k": -2.1}
{"reaction": "C=C(C)C(C)(N)O + bromine, BrBr -> CC(N)(O)C(C)(Br)CBr", "type": "addition of bromine to the C=C bond", "delta_h_kcal_per_mol": -28.8, "gibbs_energy_of_reaction_kcal_per_mol": -16.6, "log10_k": 12.1}
{"reaction": "CS(=O)(=O)CC(S)Cl + methane, C -> CCS(C)(=O)=O + SCCl", "type": "exchange of groups with methane", "delta_h_kcal_per_mol": 2.5, "gibbs_energy_of_reaction_kcal_per_mol": -0.1, "log10_k": 0.1}